# Isomers, computed (gas phase, 298.15 K)

## C7H7F3N6O3 (±0.3 kcal/mol)

isomer                                 ΔH relative to the lowest isomer listed (kcal/mol)
NN(C(=O)C/C=N\OC(F)(F)F)c1[nH]nnc1C=O  0.8
NN(C(=O)C/C=N/OC(F)(F)F)c1[nH]nnc1C=O  0.0

## C12H12ClNO (±0.7 kcal/mol)

isomer                         ΔH relative to the lowest isomer listed (kcal/mol)
C#CCN(C)C(=O)Cc1ccc(Cl)cc1     22.3
O=C(Cc1ccc(Cl)cc1)/N=C\C1CC1   8.9
C=C(C)CC(=O)/N=C/c1ccc(Cl)cc1  0.0